Calculated conformers (isolated molecules, atoms numbered as in the SMILES, hydrogens last, ±0.4 kJ/mol):

COS(=O)(=O)OCCF

conformer: shape | ΔE (kJ/mol)
1: C1-O2-S3-O4 179°; O2-S3-O6-C7 -69°; S3-O6-C7-C8 155°; O6-C7-C8-F9 -69° | 0.00
2: C1-O2-S3-O4 44°; O2-S3-O6-C7 -83°; S3-O6-C7-C8 68°; O6-C7-C8-F9 58° | 0.73
3: C1-O2-S3-O4 174°; O2-S3-O6-C7 -74°; S3-O6-C7-C8 -96°; O6-C7-C8-F9 -68° | 4.51
4: C1-O2-S3-O4 -39°; O2-S3-O6-C7 73°; S3-O6-C7-C8 -179°; O6-C7-C8-F9 -70° | 6.15
5: C1-O2-S3-O4 -43°; O2-S3-O6-C7 -170°; S3-O6-C7-C8 94°; O6-C7-C8-F9 64° | 8.23

COS(=O)(=O)OCCl

1: C1-O2-S3-O4 -178°; O2-S3-O6-C7 77°; S3-O6-C7-Cl8 -89° | 0.00
2: C1-O2-S3-O4 -41°; O2-S3-O6-C7 -171°; S3-O6-C7-Cl8 169° | 13.94
3: C1-O2-S3-O4 -63°; O2-S3-O6-C7 75°; S3-O6-C7-Cl8 -174° | 16.28
4: C1-O2-S3-O4 -67°; O2-S3-O6-C7 180°; S3-O6-C7-Cl8 180° | 24.37